Computed tautomeric equilibria (gas phase, 298.15 K, from a machine-learned potential, ±2 kJ/mol)

tautomer A: tautomer B; ΔH (A to B) (kJ/mol); ΔG (A to B) (kJ/mol); B at equilibrium (%)
CC(=O)Nc1nccc(C2CC2)n1: CC(O)=NC1=NC=CC(=C2CC2)N1; 128.2; 126.5; <1
CC(=O)Nc1nccc(C2CC2)n1: CC(=O)N=C1NC=CC(=C2CC2)N1; 110.0; 105.8; <1
CC(=O)Nc1nccc(C2CC2)n1: C=C(O)NC1=NC=CC(=C2CC2)N1; 209.6; 206.3; <1
CC(=O)Nc1nccc(C2CC2)n1: CC(=O)NC1=NC=CC(=C2CC2)N1; 111.5; 106.4; <1